## Calculated bond strengths of Cc1coc(N)n1 (isolated molecules, 298.15 K, machine-learned potential, ±0.4 kcal/mol)

bond,radicals formed,bond dissociation enthalpy (kcal/mol)
C-C,[CH3] (methyl radical) + Nc1n[c]co1,111.5
C-N,Cc1co[c]n1 + [NH2] (amino radical),114.8
C-H,[CH2]c1coc(N)n1 + [H] (hydrogen atom),89.9
C-H,Cc1[c]oc(N)n1 + [H] (hydrogen atom),121.9
N-H,Cc1coc([NH])n1 + [H] (hydrogen atom),87.8